Geometry of Cc1c([C@@](O/C(S)=N\O)(C(C)C)[C@@H](O)C#N)n[nH]c1F, C11H15FN4O3S (calculated, gas phase, Å, at the energy minimum)

35
Cc1c([C@@](O/C(S)=N\O)(C(C)C)[C@@H](O)C#N)n[nH]c1F C11H15FN4O3S
C 0.417 -1.429 -1.259
H -1.440 -1.770 0.726
H -1.534 0.298 2.102
N 3.287 0.044 -0.586
H 4.185 -1.540 -0.252
H -1.406 2.878 1.814
N -2.651 1.194 -1.686
C -1.292 1.825 -0.046
C -0.999 0.522 -0.527
H 2.950 2.157 -1.887
H -1.363 -1.795 -1.844
H 0.523 -3.218 0.675
F -3.041 3.312 -0.861
H 0.165 2.153 1.484
H -1.234 -1.121 3.096
H -0.328 3.612 0.631
O 3.309 -1.235 -0.002
H 0.057 -2.984 2.351
C -2.348 2.189 -0.840
C 2.179 0.640 -0.368
N 1.113 -0.180 -3.474
C 0.441 -2.477 1.467
N -1.823 0.150 -1.507
C 0.813 -0.699 -2.485
O 1.209 0.167 0.450
S 1.924 2.249 -1.034
C -0.812 -0.487 2.317
H -3.351 1.180 -2.405
H 0.096 -0.031 2.710
H 1.434 -2.093 1.697
C -0.506 -1.341 1.091
C -0.679 2.663 1.031
H 1.282 -2.005 -0.937
C 0.033 -0.489 -0.080
O -0.612 -2.336 -1.561

Rotational constants (GHz): 0.426, 0.288, 0.262